Tautomeric equilibria (computed, isolated molecules, 298.15 K, from a machine-learned potential, ±1.9 kJ/mol)

tautomer A: tautomer B; ΔH (A to B) (kJ/mol); ΔG (A to B) (kJ/mol); B at equilibrium (%)
- NCC(C=CC1CC1)=CO: NCC(C=O)C=CC1CC1; -1.7; -3.4; 80
- NCC=CC(=CO)B(O)O: NCC=CC(C=O)B(O)O; -3.1; -5.3; 90